# Reaction thermochemistry, computed (gas phase, 298.15 K, from a machine-learned potential, ±0.7 kcal/mol)

reaction: ΔH (kcal/mol)
CC (ethane) + CC1CC1CN ⇌ CCC1CC1CN + C (methane): -3.2
CCC1CC1(Cl)CN + Cl (hydrogen chloride) ⇌ CCC1CC1CN + ClCl (chlorine): 31.3
CCC1CC1C + CN (methylamine) ⇌ CCC1CC1CN + C (methane): -5.3
CCCC(C)CN ⇌ CCC1CC1CN + [H][H] (hydrogen): 34.3
CC(Cl)C1CC1CN + Cl (hydrogen chloride) ⇌ CCC1CC1CN + ClCl (chlorine): 32.3
CCC(C)CCN ⇌ CCC1CC1CN + [H][H] (hydrogen): 33.8
CCC1CC1c1ccc(C)cc1[N+](=O)[O-] + O (water) ⇌ CCC1CC1c1ccc(C)cc1 + O[N+](=O)[O-] (nitric acid): 28.5
CCC1CC1(Cl)c1ccc(C)cc1 + Cl (hydrogen chloride) ⇌ CCC1CC1c1ccc(C)cc1 + ClCl (chlorine): 28.7
CCC1CC1c1ccc(CCl)cc1 + Cl (hydrogen chloride) ⇌ CCC1CC1c1ccc(C)cc1 + ClCl (chlorine): 27.6
CCC1CC1c1ccc(C)c([N+](=O)[O-])c1 + O (water) ⇌ CCC1CC1c1ccc(C)cc1 + O[N+](=O)[O-] (nitric acid): 29.6
CCC1CC1c1ccc(C)c(Cl)c1 + Cl (hydrogen chloride) ⇌ CCC1CC1c1ccc(C)cc1 + ClCl (chlorine): 30.6
CC (ethane) + Cc1ccc(C2CC2C)cc1 ⇌ CCC1CC1c1ccc(C)cc1 + C (methane): -4.1
CCCC(C)c1ccc(C)cc1 ⇌ CCC1CC1c1ccc(C)cc1 + [H][H] (hydrogen): 34.5
CCC1CC1c1ccc(C)cc1Cl + Cl (hydrogen chloride) ⇌ CCC1CC1c1ccc(C)cc1 + ClCl (chlorine): 29.7
CCC1C(Cl)C1c1ccc(Cl)cc1 + Cl (hydrogen chloride) ⇌ CCC1CC1c1ccc(Cl)cc1 + ClCl (chlorine): 27.2
CCCC(C)c1ccc(Cl)cc1 ⇌ CCC1CC1c1ccc(Cl)cc1 + [H][H] (hydrogen): 34.5
CCC1CC1c1ccc(Cl)c(Cl)c1 + Cl (hydrogen chloride) ⇌ CCC1CC1c1ccc(Cl)cc1 + ClCl (chlorine): 27.6
CCC1CC1(Cl)c1ccc(Cl)cc1 + Cl (hydrogen chloride) ⇌ CCC1CC1c1ccc(Cl)cc1 + ClCl (chlorine): 28.2
CCC1CC1c1ccc(Cl)cc1Cl + Cl (hydrogen chloride) ⇌ CCC1CC1c1ccc(Cl)cc1 + ClCl (chlorine): 28.7
CCC1CC1c1ccc(Cl)c([N+](=O)[O-])c1 + O (water) ⇌ CCC1CC1c1ccc(Cl)cc1 + O[N+](=O)[O-] (nitric acid): 24.0
CCC1CC1c1ccc(Cl)cc1[N+](=O)[O-] + O (water) ⇌ CCC1CC1c1ccc(Cl)cc1 + O[N+](=O)[O-] (nitric acid): 26.9
CCC(C)Cc1ccc(Cl)cc1 ⇌ CCC1CC1c1ccc(Cl)cc1 + [H][H] (hydrogen): 34.6
CN(CCl)C1CC1 + Cl (hydrogen chloride) ⇌ CN(C)C1CC1 (dimethylaminocyclopropane) + ClCl (chlorine): 34.5
CC(C)N(C)C ⇌ CN(C)C1CC1 (dimethylaminocyclopropane) + [H][H] (hydrogen): 35.1
CCCN(C)C ⇌ CN(C)C1CC1 (dimethylaminocyclopropane) + [H][H] (hydrogen): 34.4
CN(C)C1CC1Cl + Cl (hydrogen chloride) ⇌ CN(C)C1CC1 (dimethylaminocyclopropane) + ClCl (chlorine): 28.4